Conformers, calculated (gas phase, atoms numbered as in the SMILES, hydrogens last, machine-learned potential, ±0.1 kcal/mol):

**CC(=O)[C@H]1CC[C@H]2NCC[C@@H](C#Cc3cocc3N(C)C)C[C@H]2C1**

conformer,shape,relative energy (kcal/mol)
1,C1-C2-C4-C5 172°; C17-C18-N19-C20 -1°,0.00
2,C1-C2-C4-C5 170°; C17-C18-N19-C20 -2°,0.17
3,C1-C2-C4-C5 89°; C17-C18-N19-C20 -2°,0.82
4,C1-C2-C4-C5 -64°; C17-C18-N19-C20 -128°,2.21
5,C1-C2-C4-C5 173°; C17-C18-N19-C20 126°,2.23

**CC(=O)[C@H]1CC[C@H]2NCO[C@H](C(=O)O[C@]34C[C@H]3CCCS4)[C@@H]21**

conformer,shape,relative energy (kcal/mol)
1,C1-C2-C4-C5 81°; O10-C11-C12-O13 -29°; C11-C12-O14-C15 173°; C12-O14-C15-C16 145°,0.00
2,C1-C2-C4-C5 138°; O10-C11-C12-O13 -160°; C11-C12-O14-C15 173°; C12-O14-C15-C16 143°,2.80
3,C1-C2-C4-C5 66°; O10-C11-C12-O13 -156°; C11-C12-O14-C15 -179°; C12-O14-C15-C16 -78°,3.48
4,C1-C2-C4-C5 -79°; O10-C11-C12-O13 -31°; C11-C12-O14-C15 177°; C12-O14-C15-C16 -76°,3.66
5,C1-C2-C4-C5 -69°; O10-C11-C12-O13 -101°; C11-C12-O14-C15 -179°; C12-O14-C15-C16 140°,4.80